## Conformers, calculated (isolated molecules, atoms numbered as in the SMILES, hydrogens last, from a machine-learned potential, ±0.004 eV)

### CC(=O)N[C@@]12CSCC[C@@H]1CNC[C@@H]2/C=N\O

conformer  shape                                                                                                                                                                                                                      relative energy (eV)
1          C1-C2-N4-C5 175°; C2-N4-C5-C6 176°; C13-C14-C15-N16 -38°; C15-N16-O17-H36 179°; N4 on C5 axial; C14 on C5 equatorial; C11 on C10 axial; N4 on C5 equatorial; C6 on C5 axial; C9 on C10 equatorial; C15 on C14 equatorial   0.000
2          C1-C2-N4-C5 176°; C2-N4-C5-C6 175°; C13-C14-C15-N16 70°; C15-N16-O17-H36 175°                                                                                                                                              0.231
3          C1-C2-N4-C5 -179°; C2-N4-C5-C6 -177°; C13-C14-C15-N16 136°; C15-N16-O17-H36 -175°                                                                                                                                          0.233
4          C1-C2-N4-C5 -178°; C2-N4-C5-C6 -177°; C13-C14-C15-N16 133°; C15-N16-O17-H36 -175°                                                                                                                                          0.239
5          C1-C2-N4-C5 -165°; C2-N4-C5-C6 34°; C13-C14-C15-N16 -35°; C15-N16-O17-H36 -179°; N4 on C5 axial; C14 on C5 equatorial; C11 on C10 axial; N4 on C5 equatorial; C6 on C5 axial; C9 on C10 equatorial; C15 on C14 equatorial  0.243

### CC(=O)N[C@@]12CSCC[C@@H]1CNC[C@H]2/C=N\O

conformer  shape                                                                                                                                                                                                                                                  relative energy (eV)
1          C1-C2-N4-C5 -169°; C2-N4-C5-C6 54°; C13-C14-C15-N16 -75°; C15-N16-O17-H36 -176°; N4 on C5 axial; C14 on C5 equatorial; C11 on C10 axial; N4 on C5 equatorial; C6 on C5 axial; C9 on C10 equatorial; C15 on C14 axial                                   0.000
2          C1-C2-N4-C5 -173°; C2-N4-C5-C6 40°; C13-C14-C15-N16 -78°; C15-N16-O17-H36 -177°; N4 on C5 equatorial; C14 on C5 axial; C11 on C10 equatorial; N4 on C5 axial; C6 on C5 equatorial; C9 on C10 axial; C15 on C14 equatorial                              0.034
3          C1-C2-N4-C5 173°; C2-N4-C5-C6 179°; C13-C14-C15-N16 -138°; C15-N16-O17-H36 177°                                                                                                                                                                        0.094
4          C1-C2-N4-C5 -168°; C2-N4-C5-C6 56°; C13-C14-C15-N16 22°; C15-N16-O17-H36 -178°; N4 on C5 axial; C14 on C5 equatorial; C11 on C10 axial; N4 on C5 equatorial; C6 on C5 axial; C9 on C10 equatorial; C15 on C14 axial; hydrogen bond N12-H···O17 2.04 Å  0.107

### CC(=O)N[C@@]12CSCC[C@H]1CNC[C@@H]2/C=N\O

conformer  shape                                                                                                            relative energy (eV)
1          C1-C2-N4-C5 180°; C2-N4-C5-C6 153°; C13-C14-C15-N16 -58°; C15-N16-O17-H36 178°; hydrogen bond N12-H···O3 2.03 Å  0.000
2          C1-C2-N4-C5 178°; C2-N4-C5-C6 60°; C13-C14-C15-N16 75°; C15-N16-O17-H36 177°                                     0.015
3          C1-C2-N4-C5 178°; C2-N4-C5-C6 61°; C13-C14-C15-N16 -58°; C15-N16-O17-H36 180°                                    0.030
4          C1-C2-N4-C5 172°; C2-N4-C5-C6 45°; C13-C14-C15-N16 132°; C15-N16-O17-H36 180°; hydrogen bond N4-H···N12 2.20 Å   0.044
5          C1-C2-N4-C5 177°; C2-N4-C5-C6 61°; C13-C14-C15-N16 131°; C15-N16-O17-H36 -179°                                   0.057

### CSCSCc1ccccc1

conformer  shape                                                                   relative energy (eV)
1          C1-S2-C3-S4 -65°; S2-C3-S4-C5 -63°; C3-S4-C5-C6 -59°; S4-C5-C6-C7 109°  0.000
2          C1-S2-C3-S4 163°; S2-C3-S4-C5 -67°; C3-S4-C5-C6 -55°; S4-C5-C6-C7 -71°  0.069
3          C1-S2-C3-S4 64°; S2-C3-S4-C5 66°; C3-S4-C5-C6 -173°; S4-C5-C6-C7 91°    0.082
4          C1-S2-C3-S4 64°; S2-C3-S4-C5 67°; C3-S4-C5-C6 -169°; S4-C5-C6-C7 89°    0.083
5          C1-S2-C3-S4 72°; S2-C3-S4-C5 -150°; C3-S4-C5-C6 61°; S4-C5-C6-C7 -113°  0.104

### C=CC1(C)OCCO1

conformer  shape              relative energy (eV)
1          C1-C2-C3-C4 -115°  0.000
2          C1-C2-C3-C4 0°     0.078

### CP(C)[C@@H]1CCC=C[C@@H]1C(F)F

conformer  shape                                  relative energy (eV)
1          C1-P2-C4-C5 -70°; C8-C9-C10-F11 -58°   0.000
2          C1-P2-C4-C5 -150°; C8-C9-C10-F11 59°   0.019
3          C1-P2-C4-C5 34°; C8-C9-C10-F11 170°    0.061
4          C1-P2-C4-C5 -153°; C8-C9-C10-F11 -51°  0.091
5          C1-P2-C4-C5 166°; C8-C9-C10-F11 55°    0.134